## Electron affinities of radicals, computed (gas phase, 298.15 K, ±2 kJ/mol)

radical	anion	electron affinity (kJ/mol)
[O]P(=O)(O)CCCCC=O	O=CCCCCP(=O)([O-])O	429.2
C=CN1CCC([NH])CC1	C=CN1CCC([NH-])CC1	104.3
[CH2]C(=O)Oc1cc(OC)cc(OC)n1	[CH2-]C(=O)Oc1cc(OC)cc(OC)n1	225.6
[CH2]C(=O)OCN(C)C(=O)CCO	[CH2-]C(=O)OCN(C)C(=O)CCO	231.1
CC(=O)OCN(C)C(=O)[CH]CO	CC(=O)OCN(C)C(=O)[CH-]CO	207.3
CC(=O)OCN(C)C(=O)CC[O]	CC(=O)OCN(C)C(=O)CC[O-]	247.2
C=CCC([NH])Cc1ccccc1	C=CCC([NH-])Cc1ccccc1	114.1